Conformers (calculated, isolated molecules, atoms numbered as in the SMILES, hydrogens last, ±0.4 kJ/mol)

FC(F)(F)c1n[nH]c(OC2CCCC2)n1:

conformer,shape,energy above the lowest (kJ/mol)
1,F1-C2-C5-N6 2°; N7-C8-O9-C10 -176°; C8-O9-C10-C11 75°,0.00
2,F1-C2-C5-N6 0°; N7-C8-O9-C10 177°; C8-O9-C10-C11 169°,0.22
3,F1-C2-C5-N6 4°; N7-C8-O9-C10 -179°; C8-O9-C10-C11 -170°,0.43
4,F1-C2-C5-N6 -121°; N7-C8-O9-C10 178°; C8-O9-C10-C11 67°,8.38

FC(F)(F)c1n[nH]cc1CS:

conformer,shape,energy above the lowest (kJ/mol)
1,F1-C2-C5-N6 115°; C8-C9-C10-S11 84°; C9-C10-S11-H16 63°,0.00
2,F1-C2-C5-N6 33°; C8-C9-C10-S11 110°; C9-C10-S11-H16 -57°,3.59
3,F1-C2-C5-N6 114°; C8-C9-C10-S11 76°; C9-C10-S11-H16 -178°,4.54

16
FC(F)(F)c1n[nH]cc1CS conformer 1, 0.00 kJ/mol
F 2.5990 0.4394 0.3082
C 1.5699 0.4230 1.1699
F 1.1603 1.6991 1.2884
F 2.0344 0.0364 2.3479
C 0.4627 -0.4438 0.6745
N 0.1268 -1.5459 1.3320
N -0.8685 -2.0576 0.6028
C -1.1693 -1.3206 -0.4898
C -0.3136 -0.2412 -0.4873
C -0.2481 0.8847 -1.4595
S -1.4311 2.2297 -1.1208
H -1.2966 -2.9132 0.9042
H -1.9543 -1.6024 -1.1689
H -0.5087 0.5398 -2.4583
H 0.7557 1.2983 -1.5083
H -0.9185 2.5743 0.0649

16
FC(F)(F)c1n[nH]cc1CS conformer 2, 3.59 kJ/mol
F -1.9618 2.4598 0.4048
C -1.0631 1.5870 0.8525
F -1.6898 0.7584 1.7012
F -0.1642 2.2714 1.5648
C -0.4313 0.8168 -0.2610
N -0.2490 1.4137 -1.4316
N 0.3530 0.4860 -2.1790
C 0.5538 -0.6790 -1.5227
C 0.0537 -0.5120 -0.2497
C 0.0665 -1.5223 0.8436
S 1.2156 -1.1222 2.1991
H 0.5847 0.7065 -3.1294
H 1.0184 -1.5275 -1.9934
H 0.3099 -2.5029 0.4421
H -0.9061 -1.5911 1.3248
H 2.3098 -1.0426 1.4340

16
FC(F)(F)c1n[nH]cc1CS conformer 3, 4.54 kJ/mol
F -1.7820 1.7701 -1.0216
C -1.6660 0.4460 -1.2205
F -0.9209 0.2934 -2.3235
F -2.8763 -0.0303 -1.4742
C -1.0264 -0.2181 -0.0470
N -1.7144 -1.0756 0.6943
N -0.8461 -1.4448 1.6408
C 0.3610 -0.8494 1.5252
C 0.2897 -0.0232 0.4245
C 1.3672 0.8372 -0.1412
S 2.5517 -0.2249 -1.0380
H -1.1403 -2.1090 2.3323
H 1.1660 -1.0523 2.2093
H 1.8933 1.3586 0.6542
H 0.9480 1.5693 -0.8252
H 3.3954 0.7529 -1.3893

FC(F)(F)c1nc(/N=C/c2ncc[nH]2)cc2c1NC2:

conformer,shape,energy above the lowest (kJ/mol)
1,F1-C2-C5-N6 -177°; N6-C7-N8-C9 -20°; N8-C9-C10-N11 178°,0.00
2,F1-C2-C5-N6 -56°; N6-C7-N8-C9 -15°; N8-C9-C10-N11 0°,24.13
3,F1-C2-C5-N6 -55°; N6-C7-N8-C9 7°; N8-C9-C10-N11 0°,24.35

FC(F)(F)c1nc(/N=C\c2ncc[nH]2)cc2c1NC2:

conformer,shape,energy above the lowest (kJ/mol)
1,F1-C2-C5-N6 -76°; N6-C7-N8-C9 -27°; N8-C9-C10-N11 -167°; hydrogen bond N14-H···N6 1.91 Å,0.00
2,F1-C2-C5-N6 65°; N6-C7-N8-C9 33°; N8-C9-C10-N11 165°; hydrogen bond N14-H···N6 1.93 Å,0.12